# Reaction energies (computed, gas phase, 298.15 K, ±0.9 kcal/mol)

| reaction | reaction enthalpy (kcal/mol) | ΔG (kcal/mol) | log10 K |
| --- | --- | --- | --- |
| c1ccc(CCC23CCCCC2CCO3)cc1 + chlorine (ClCl) -> Clc1ccccc1CCC12CCCCC1CCO2 + hydrogen chloride (Cl) | -30.6 | -29.5 | 21.6 |
| c1ccc(CCC23CCCCC2CCO3)cc1 + chlorine (ClCl) -> ClC1CCC2CCOC2(CCc2ccccc2)C1 + hydrogen chloride (Cl) | -31.5 | -30.8 | 22.6 |
| c1ccc(CCC23CCCCC2CCO3)cc1 + chlorine (ClCl) -> ClC1CCCC2CCOC12CCc1ccccc1 + hydrogen chloride (Cl) | -31.0 | -29.8 | 21.8 |
| c1ccc(CCC23CCCCC2CCO3)cc1 + methane (C) -> CCC12CCCCC1CCO2 + toluene (Cc1ccccc1) | 3.4 | 0.2 | -0.2 |
| c1ccc(CCC23CCCCC2CCO3)cc1 + nitric acid (O[N+](=O)[O-]) -> O=[N+]([O-])c1ccc(CCC23CCCCC2CCO3)cc1 + water (O) | -30.9 | -29.1 | 21.3 |
| c1ccc(CCC23CCCCC2CCO3)cc1 + nitric acid (O[N+](=O)[O-]) -> O=[N+]([O-])c1cccc(CCC23CCCCC2CCO3)c1 + water (O) | -30.6 | -28.8 | 21.1 |
| c1ccc(CCC23CCCCC2CCO3)cc1 + chlorine (ClCl) -> Clc1ccc(CCC23CCCCC2CCO3)cc1 + hydrogen chloride (Cl) | -29.6 | -28.9 | 21.1 |
| c1ccc(CCC23CCCCC2CCO3)cc1 + methane (C) -> CC12CCCCC1CCO2 + ethylbenzene (CCc1ccccc1) | 3.2 | 0.5 | -0.4 |
| c1ccc(CCC2CCNC2)cc1 + chlorine (ClCl) -> Clc1ccc(CCC2CCNC2)cc1 + hydrogen chloride (Cl) | -29.7 | -29.0 | 21.2 |
| c1ccc(CCC2CCNC2)cc1 + chlorine (ClCl) -> ClC(Cc1ccccc1)C1CCNC1 + hydrogen chloride (Cl) | -32.1 | -31.2 | 22.9 |
| c1ccc(CCC2CCNC2)cc1 + methane (C) -> CC1CCNC1 + ethylbenzene (CCc1ccccc1) | 3.5 | 0.4 | -0.3 |
| c1ccc(CCC2CCNC2)cc1 + methane (C) -> CCC1CCNC1 + toluene (Cc1ccccc1) | 3.2 | 0.0 | 0.0 |
| c1ccc(CCC2CCNC2)cc1 + chlorine (ClCl) -> Clc1ccccc1CCC1CCNC1 + hydrogen chloride (Cl) | -30.0 | -29.5 | 21.6 |
| c1ccc(CCC2CCNC2)cc1 + nitric acid (O[N+](=O)[O-]) -> O=[N+]([O-])c1ccccc1CCC1CCNC1 + water (O) | -28.9 | -27.1 | 19.9 |
| c1ccc(CCC2CCNC2)cc1 + chlorine (ClCl) -> ClC1CC(CCc2ccccc2)CN1 + hydrogen chloride (Cl) | -37.7 | -36.7 | 26.9 |
| c1ccc(CCC2CCNC2)cc1 + nitric acid (O[N+](=O)[O-]) -> O=[N+]([O-])c1ccc(CCC2CCNC2)cc1 + water (O) | -31.0 | -29.7 | 21.8 |
| c1ccc(CCC2SCC3CCCC32)nc1 + nitric acid (O[N+](=O)[O-]) -> O=[N+]([O-])c1ccnc(CCC2SCC3CCCC32)c1 + water (O) | -25.8 | -25.2 | 18.4 |
| c1ccc(CCC2SCC3CCCC32)nc1 + nitric acid (O[N+](=O)[O-]) -> O=[N+]([O-])c1cccc(CCC2SCC3CCCC32)n1 + water (O) | -28.6 | -27.6 | 20.2 |
| c1ccc(CCC2SCC3CCCC32)nc1 + hydrogen peroxide (OO) -> O=S1CC2CCCC2C1CCc1ccccn1 + water (O) | -49.3 | -48.4 | 35.5 |
| c1ccc(CCC2SCC3CCCC32)nc1 + chlorine (ClCl) -> ClC12CCCC1C(CCc1ccccn1)SC2 + hydrogen chloride (Cl) | -31.5 | -30.6 | 22.4 |
| c1ccc(CCC2SCC3CCCC32)nc1 + chlorine (ClCl) -> ClC12CCCC1CSC2CCc1ccccn1 + hydrogen chloride (Cl) | -31.5 | -31.1 | 22.8 |
| c1ccc(CCC2SCC3CCCC32)nc1 + chlorine (ClCl) -> Clc1cccc(CCC2SCC3CCCC32)n1 + hydrogen chloride (Cl) | -29.7 | -29.3 | 21.5 |
| c1ccc(CCC2SCC3CCCC32)nc1 + chlorine (ClCl) -> Clc1ccnc(CCC2SCC3CCCC32)c1 + hydrogen chloride (Cl) | -28.6 | -28.1 | 20.6 |
| c1ccc(CCCc2ncn[nH]2)nc1 + nitric acid (O[N+](=O)[O-]) -> O=[N+]([O-])c1ccc(CCCc2ncn[nH]2)nc1 + water (O) | -27.2 | -25.9 | 19.0 |
| c1ccc(CCCc2ncn[nH]2)nc1 + chlorine (ClCl) -> ClC(CCc1ncn[nH]1)c1ccccn1 + hydrogen chloride (Cl) | -28.7 | -28.1 | 20.6 |
| c1ccc(CCCc2ncn[nH]2)nc1 + methane (C) -> CCCc1ccccn1 + Cc1ncn[nH]1 | 8.4 | 4.2 | -3.1 |
| c1ccc(CCCc2ncn[nH]2)nc1 + chlorine (ClCl) -> Clc1n[nH]c(CCCc2ccccn2)n1 + hydrogen chloride (Cl) | -27.7 | -27.0 | 19.8 |
| c1ccc(CCCc2ncn[nH]2)nc1 + chlorine (ClCl) -> Clc1cccnc1CCCc1ncn[nH]1 + hydrogen chloride (Cl) | -28.3 | -27.6 | 20.2 |
| c1ccc(CCCc2ncn[nH]2)nc1 + nitric acid (O[N+](=O)[O-]) -> O=[N+]([O-])c1cccnc1CCCc1ncn[nH]1 + water (O) | -24.9 | -23.3 | 17.1 |
| c1ccc(CCCc2ncn[nH]2)nc1 + chlorine (ClCl) -> ClC(Cc1ccccn1)Cc1ncn[nH]1 + hydrogen chloride (Cl) | -31.1 | -30.3 | 22.2 |